Conformers (computed, gas phase, atoms numbered as in the SMILES, hydrogens last, machine-learned potential, ±0.4 kJ/mol)

C=C[C@H](CCO)C[C@H](C=C)c1ccc(N)cc1

{"conformer": "1", "shape": "C1-C2-C3-C4 -120°; C2-C3-C4-C5 167°; C3-C4-C5-O6 -64°; C4-C5-O6-H26 65°; C2-C3-C7-C8 -74°", "energy_above_the_lowest_kj_per_mol": 0.0}
{"conformer": "2", "shape": "C1-C2-C3-C4 -117°; C2-C3-C4-C5 170°; C3-C4-C5-O6 -175°; C4-C5-O6-H26 -178°; C2-C3-C7-C8 -63°", "energy_above_the_lowest_kj_per_mol": 1.8}
{"conformer": "3", "shape": "C1-C2-C3-C4 -126°; C2-C3-C4-C5 55°; C3-C4-C5-O6 55°; C4-C5-O6-H26 -78°; C2-C3-C7-C8 47°", "energy_above_the_lowest_kj_per_mol": 3.2}
{"conformer": "4", "shape": "C1-C2-C3-C4 -123°; C2-C3-C4-C5 68°; C3-C4-C5-O6 63°; C4-C5-O6-H26 -176°; C2-C3-C7-C8 50°", "energy_above_the_lowest_kj_per_mol": 3.2}
{"conformer": "5", "shape": "C1-C2-C3-C4 -113°; C2-C3-C4-C5 61°; C3-C4-C5-O6 175°; C4-C5-O6-H26 176°; C2-C3-C7-C8 -65°", "energy_above_the_lowest_kj_per_mol": 4.2}

C=C[C@H](CCO)C[C@@H](C=C)c1ccc(N)cc1

{"conformer": "1", "shape": "C1-C2-C3-C4 -117°; C2-C3-C4-C5 171°; C3-C4-C5-O6 -57°; C4-C5-O6-H26 77°; C2-C3-C7-C8 -79°", "energy_above_the_lowest_kj_per_mol": 0.0}
{"conformer": "2", "shape": "C1-C2-C3-C4 -110°; C2-C3-C4-C5 76°; C3-C4-C5-O6 63°; C4-C5-O6-H26 47°; C2-C3-C7-C8 -143°", "energy_above_the_lowest_kj_per_mol": 6.4}
{"conformer": "3", "shape": "C1-C2-C3-C4 -119°; C2-C3-C4-C5 170°; C3-C4-C5-O6 -175°; C4-C5-O6-H26 -177°; C2-C3-C7-C8 -62°", "energy_above_the_lowest_kj_per_mol": 8.6}
{"conformer": "4", "shape": "C1-C2-C3-C4 -106°; C2-C3-C4-C5 -74°; C3-C4-C5-O6 59°; C4-C5-O6-H26 55°; C2-C3-C7-C8 -65°", "energy_above_the_lowest_kj_per_mol": 8.9}
{"conformer": "5", "shape": "C1-C2-C3-C4 -123°; C2-C3-C4-C5 62°; C3-C4-C5-O6 177°; C4-C5-O6-H26 178°; C2-C3-C7-C8 -175°", "energy_above_the_lowest_kj_per_mol": 10.4}

C=C[C@H](CCO)C[C@H](C=C)c1ccco1

{"conformer": "1", "shape": "C1-C2-C3-C4 -117°; C2-C3-C4-C5 65°; C3-C4-C5-O6 63°; C4-C5-O6-H24 -176°; C2-C3-C7-C8 -62°", "energy_above_the_lowest_kj_per_mol": 0.0}
{"conformer": "2", "shape": "C1-C2-C3-C4 -126°; C2-C3-C4-C5 68°; C3-C4-C5-O6 -73°; C4-C5-O6-H24 61°; C2-C3-C7-C8 49°", "energy_above_the_lowest_kj_per_mol": 0.9}
{"conformer": "3", "shape": "C1-C2-C3-C4 126°; C2-C3-C4-C5 -72°; C3-C4-C5-O6 69°; C4-C5-O6-H24 -55°; C2-C3-C7-C8 -177°", "energy_above_the_lowest_kj_per_mol": 1.1}
{"conformer": "4", "shape": "C1-C2-C3-C4 -115°; C2-C3-C4-C5 65°; C3-C4-C5-O6 63°; C4-C5-O6-H24 -175°; C2-C3-C7-C8 -62°", "energy_above_the_lowest_kj_per_mol": 1.3}
{"conformer": "5", "shape": "C1-C2-C3-C4 -125°; C2-C3-C4-C5 54°; C3-C4-C5-O6 -83°; C4-C5-O6-H24 167°; C2-C3-C7-C8 -64°", "energy_above_the_lowest_kj_per_mol": 2.7}